## Geometry and vibrations, calculated (gas phase, Å, at the energy minimum)

### C[Si](C)(C)[C@H]1S[C@H]2CCCCC[C@]23[C@@H](/C=N\O)CC[C@@]3(C=O)S1, C17H29NO2S2Si

Vibrational wavenumbers, cm⁻¹: 23, 36, 59, 62, 65, 84, 96, 134, 136, 145, 153, 155, 158, 163, 165, 179, 184, 199, 214, 228, 229, 248, 258, 270, 292, 301, 318, 320, 353, 364, 372, 394, 410, 417, 437, 472, 501, 523, 578, 603, 617, 644, 655, 683, 687, 700, 711, 720, 748, 752, 775, 791, 798, 799, 807, 827, 859, 867, 869, 871, 884, 896, 911, 912, 924, 936, 968, 974, 988, 1014, 1029, 1058, 1069, 1078, 1088, 1099, 1114, 1148, 1152, 1162, 1180, 1198, 1208, 1234, 1247, 1269, 1277, 1290, 1291, 1291, 1297, 1298, 1309, 1316, 1328, 1341, 1343, 1348, 1371, 1382, 1397, 1409, 1413, 1416, 1424, 1429, 1454, 1458, 1458, 1465, 1467, 1476, 1487, 1488, 1493, 1500, 1501, 1509, 1520, 1704, 1756, 2920, 3018, 3023, 3026, 3028, 3028, 3029, 3032, 3039, 3041, 3057, 3064, 3067, 3069, 3077, 3090, 3097, 3099, 3109, 3110, 3112, 3114, 3116, 3117, 3121, 3121, 3122, 3163, 3844
Zero-point energy: 275.6 kcal/mol
Entropy at 298.15 K (vibrations below 60 cm^-1 counted as 60): 711.4 J/(mol K)
Rotational constants (GHz): 0.370, 0.161, 0.142

52
C17H29NO2S2Si
C -0.020 2.238 -2.082
C -0.281 0.278 1.174
H -2.720 -4.277 -3.245
S -0.643 -0.469 -2.086
H -2.529 1.670 -2.047
N 0.956 3.956 2.353
C 0.154 2.698 0.354
H -1.566 -4.326 0.873
H 0.922 -3.908 -0.964
H 0.901 1.913 -2.562
H 0.240 1.503 2.839
C 2.793 0.475 2.058
C 0.276 0.441 2.591
H 2.261 1.783 -0.615
C -2.555 -3.265 -2.870
C 1.774 0.843 -0.347
C 0.309 1.167 0.068
H 0.196 -4.968 -2.177
H -3.528 -2.839 -2.622
H 2.475 -0.988 0.540
H -0.383 4.419 3.555
C -2.080 1.416 -1.069
H -2.273 -1.156 -0.475
H 1.866 0.068 3.951
O -0.395 3.917 2.738
Si -1.439 -3.301 -1.377
H -0.835 2.860 0.776
O -2.769 1.353 -0.079
C 0.238 3.358 -1.054
H -0.499 4.156 -1.133
C 2.719 0.074 0.588
C -1.274 -1.512 -0.744
H 0.702 -3.335 -2.616
H -1.336 0.526 1.242
C -2.200 -4.314 -0.013
H 3.712 0.178 0.144
H -0.436 -0.050 3.258
H 1.216 3.813 -1.213
H 3.739 0.103 2.459
S -0.231 -1.494 0.722
C 1.663 -0.112 2.893
H 1.737 0.259 -1.268
H 2.197 3.366 0.944
H -3.173 -3.914 0.277
H 2.820 1.560 2.174
C -0.588 1.118 -1.213
H -0.714 2.532 -2.869
C 0.254 -3.937 -1.825
H -2.126 -2.672 -3.678
H -2.346 -5.344 -0.342
H 1.661 -1.198 2.760
C 1.159 3.338 1.255

### C[Si](C)(C)[C@H]1S[C@@H]2CCCCC[C@]23[C@H](/C=N/O)CC[C@]3(C=O)S1, C17H29NO2S2Si

Vibrational wavenumbers, cm⁻¹: 25, 45, 55, 62, 68, 82, 110, 122, 142, 146, 149, 160, 164, 175, 193, 196, 207, 215, 218, 225, 239, 258, 270, 273, 290, 300, 306, 316, 324, 353, 364, 378, 395, 417, 434, 448, 492, 498, 543, 569, 582, 636, 648, 650, 682, 695, 700, 717, 755, 761, 769, 773, 797, 802, 819, 844, 848, 861, 866, 884, 889, 908, 912, 925, 958, 963, 972, 977, 996, 1012, 1038, 1057, 1078, 1086, 1098, 1114, 1124, 1130, 1153, 1167, 1170, 1186, 1218, 1229, 1232, 1247, 1263, 1278, 1283, 1288, 1290, 1298, 1303, 1314, 1317, 1335, 1340, 1348, 1364, 1375, 1383, 1393, 1397, 1402, 1414, 1441, 1455, 1457, 1459, 1468, 1471, 1477, 1486, 1492, 1493, 1497, 1502, 1508, 1517, 1690, 1759, 2962, 3012, 3017, 3019, 3025, 3026, 3028, 3036, 3043, 3046, 3063, 3067, 3070, 3071, 3072, 3079, 3081, 3091, 3097, 3102, 3108, 3108, 3110, 3112, 3118, 3120, 3124, 3151, 3844
Zero-point energy: 275.2 kcal/mol
Entropy at 298.15 K (vibrations below 60 cm^-1 counted as 60): 708.1 J/(mol K)
Rotational constants (GHz): 0.261, 0.191, 0.182

52
C17H29NO2S2Si
C 0.670 2.156 -0.040
C -0.077 -2.816 0.740
H 1.966 -2.239 -1.303
H 3.440 2.756 2.814
C -1.229 0.378 1.288
H 1.200 -4.252 -0.226
C 0.433 -3.531 -0.513
H 3.112 -0.146 -0.327
H 4.190 0.349 0.974
H 1.174 -3.240 -2.500
C 3.140 0.274 0.680
H 0.495 -0.975 -2.878
H -0.314 -3.577 1.486
C -1.233 -0.523 0.013
H -0.399 -4.112 -0.922
H 2.005 3.711 2.435
C -1.358 -2.005 0.491
C -2.596 -0.160 -0.686
S -0.799 2.135 1.023
H -2.927 -0.486 2.274
H 0.653 3.195 -0.389
S 0.431 1.202 -1.555
C 0.043 -0.419 -0.838
O -2.735 1.125 -4.062
H 1.828 2.099 3.113
H -0.908 -1.785 -2.238
H 3.163 4.095 -0.414
Si 2.423 2.002 0.698
C 3.481 3.052 -0.427
H -3.050 -1.095 -1.012
N -2.774 0.158 -3.040
H -1.966 -2.021 1.395
H -1.933 -2.550 -0.259
C 0.993 -2.632 -1.612
H -3.643 1.549 0.143
H 2.665 -0.429 1.364
C 0.098 -1.452 -1.980
H -2.929 0.604 -4.844
C -0.315 -0.103 2.390
H 0.716 -2.211 1.186
C 2.421 2.702 2.426
C -3.474 0.505 0.403
H -2.383 1.769 -1.828
H 0.878 -0.627 -0.169
C -2.697 0.419 1.715
H 0.763 0.029 2.202
H -2.896 1.257 2.384
O -0.700 -0.574 3.434
C -2.548 0.700 -1.909
H 4.527 3.019 -0.118
H -4.450 0.028 0.473
H 3.424 2.692 -1.455

### CN[C@H]1CN[C@H](Oc2noc(S(N)(=O)=O)n2)[C@H]2CCN[C@H]21, C10H18N6O4S

Vibrational wavenumbers, cm⁻¹: 16, 23, 37, 48, 59, 97, 110, 115, 145, 162, 185, 200, 227, 244, 259, 288, 297, 319, 332, 347, 352, 394, 408, 461, 467, 498, 518, 544, 570, 580, 594, 626, 641, 665, 702, 732, 773, 782, 818, 825, 856, 880, 908, 912, 923, 926, 967, 980, 1002, 1019, 1027, 1043, 1057, 1072, 1090, 1096, 1109, 1139, 1150, 1176, 1180, 1208, 1220, 1222, 1233, 1240, 1268, 1279, 1288, 1317, 1326, 1343, 1346, 1364, 1375, 1389, 1395, 1403, 1413, 1439, 1451, 1453, 1460, 1492, 1498, 1504, 1515, 1523, 1528, 1529, 1573, 1598, 1609, 2972, 2986, 3012, 3026, 3064, 3065, 3076, 3088, 3093, 3094, 3096, 3121, 3126, 3516, 3540, 3551, 3619, 3655
Zero-point energy: 199.4 kcal/mol
Entropy at 298.15 K (vibrations below 60 cm^-1 counted as 60): 606.4 J/(mol K)
Rotational constants (GHz): 0.598, 0.127, 0.117

39
C10H18N6O4S
H -3.678 0.637 -1.037
C -1.091 -1.053 -0.095
H -0.559 -1.447 -0.959
H -1.438 0.605 -1.467
C -3.399 -1.360 -0.586
H -2.444 0.759 2.179
H -3.122 2.359 0.537
H -1.677 3.770 1.971
C -1.735 3.817 0.877
O 3.005 -2.536 -1.161
H 6.075 0.260 -0.772
S 5.285 -1.412 -2.001
N -2.181 2.588 0.239
O 6.106 -2.327 -1.295
N -0.618 -0.281 2.151
N 3.165 -0.407 -0.572
C -2.275 -1.976 0.228
H -2.071 -3.013 -0.031
H 0.021 -0.240 2.926
H -0.303 1.729 0.261
N -3.180 0.068 -0.366
O 1.129 -0.244 0.545
H -3.299 -1.649 -1.641
C -0.103 -0.964 1.049
H -4.389 -1.654 -0.242
C -1.733 0.312 -0.455
C 3.707 -1.414 -1.170
O 4.999 -1.534 -3.384
H -2.413 4.625 0.611
C -1.394 0.943 1.938
H 0.260 -1.948 1.343
C 1.982 -0.970 -0.137
H 5.312 0.801 -2.181
C -1.330 1.438 0.493
H -1.026 1.716 2.612
N 5.855 0.073 -1.740
H -2.514 -1.915 1.289
N 1.818 -2.233 -0.456
H -0.746 4.074 0.499

### CN[C@H]1CN[C@@H](Oc2noc(S(N)(=O)=O)n2)[C@H]2CCN[C@@H]21, C10H18N6O4S

Vibrational wavenumbers, cm⁻¹: 15, 20, 48, 58, 74, 91, 116, 122, 132, 156, 178, 190, 201, 238, 274, 281, 307, 326, 332, 355, 404, 410, 424, 462, 474, 485, 514, 532, 567, 577, 621, 626, 662, 684, 703, 743, 775, 804, 834, 839, 862, 875, 904, 914, 932, 943, 950, 976, 1007, 1018, 1019, 1056, 1064, 1082, 1094, 1116, 1123, 1143, 1154, 1172, 1190, 1203, 1208, 1221, 1227, 1242, 1258, 1277, 1292, 1306, 1311, 1342, 1358, 1362, 1368, 1388, 1398, 1411, 1434, 1445, 1449, 1455, 1463, 1492, 1505, 1509, 1517, 1522, 1530, 1532, 1575, 1598, 1610, 2946, 2974, 2988, 2996, 3044, 3044, 3064, 3084, 3090, 3097, 3104, 3121, 3128, 3513, 3541, 3558, 3578, 3657
Zero-point energy: 199.5 kcal/mol
Entropy at 298.15 K (vibrations below 60 cm^-1 counted as 60): 604.9 J/(mol K)
Rotational constants (GHz): 0.596, 0.124, 0.115

39
C10H18N6O4S
N -1.232 -1.371 0.238
N 3.984 -0.486 -4.532
H -4.638 2.831 0.281
H -4.713 1.265 1.110
H -1.495 0.387 -0.960
N -0.555 1.906 2.708
H -4.288 1.358 -0.605
N -2.757 2.018 0.670
S 3.359 -1.964 -4.386
C 2.332 -1.851 -2.932
H -1.244 -2.080 -0.479
C -0.019 -0.237 1.945
H 1.359 2.245 3.600
O 2.480 -2.180 -5.476
C -0.690 1.058 1.521
H 0.334 1.090 4.444
H 0.482 -2.160 1.039
H 4.603 -0.226 -3.777
C -1.972 -0.168 -0.142
C 0.642 1.437 3.457
C 1.230 0.274 2.644
N 0.900 -2.523 -1.435
H 1.716 -0.468 3.274
C 1.367 -1.320 -1.193
O 1.566 -2.886 -2.625
H 3.307 0.224 -4.770
H -0.433 2.870 2.436
C -2.102 0.779 1.052
C -4.171 1.852 0.357
O 4.411 -2.853 -4.048
H -2.679 2.645 1.462
O 1.037 -0.575 -0.166
N 2.273 -0.849 -2.119
H 1.948 0.633 1.907
C 0.063 -1.190 0.778
H -2.953 -0.492 -0.485
H -0.142 1.475 0.666
H -0.663 -0.725 2.682
H -2.646 0.258 1.856

### NC[C@H](C=O)/C=C/C(F)F, C6H9F2NO

Vibrational wavenumbers, cm⁻¹: 30, 68, 93, 105, 152, 166, 244, 257, 314, 324, 370, 482, 498, 526, 617, 742, 820, 854, 877, 938, 957, 1010, 1054, 1073, 1086, 1133, 1155, 1174, 1206, 1230, 1310, 1316, 1332, 1365, 1375, 1410, 1427, 1435, 1506, 1657, 1724, 1776, 2941, 3014, 3024, 3091, 3107, 3167, 3173, 3519, 3605
Zero-point energy: 94.1 kcal/mol
Entropy at 298.15 K (vibrations below 60 cm^-1 counted as 60): 433.1 J/(mol K)
Rotational constants (GHz): 2.587, 0.542, 0.485

19
C6H9F2NO
C 1.137 1.291 0.673
H 0.942 1.124 2.819
H -2.068 0.512 -0.943
C 1.446 1.720 2.060
H 1.627 1.850 -0.115
H -1.782 -2.342 -0.479
C 0.742 -1.451 -1.263
F 1.093 3.023 2.240
H -3.038 -1.380 -0.095
H 0.289 0.547 -1.678
C -1.552 -0.430 -1.126
C 0.295 0.290 0.424
F 2.787 1.654 2.288
H -0.184 -0.238 1.241
O 0.257 -2.478 -1.668
C -0.054 -0.197 -0.950
N -2.031 -1.415 -0.160
H -1.737 -0.715 -2.166
H 1.831 -1.365 -1.102